Conformers (computed, isolated molecules, atoms numbered as in the SMILES, hydrogens last, ±0.004 eV)

**C#CCc1c(SC)cnnc1OCC**

conformer	shape	ΔE (eV)
1	C2-C3-C4-C5 -86°; C4-C5-S6-C7 -174°; N10-C11-O12-C13 1°; C11-O12-C13-C14 178°	0.000
2	C2-C3-C4-C5 -103°; C4-C5-S6-C7 72°; N10-C11-O12-C13 1°; C11-O12-C13-C14 -178°	0.045
3	C2-C3-C4-C5 -104°; C4-C5-S6-C7 72°; N10-C11-O12-C13 4°; C11-O12-C13-C14 80°	0.061
4	C2-C3-C4-C5 -103°; C4-C5-S6-C7 72°; N10-C11-O12-C13 -1°; C11-O12-C13-C14 -80°	0.066

**C#C[C@@H]1CC[C@H](OC(C)=O)CC1**

conformer	shape	ΔE (eV)
1	C5-C6-O7-C8 157°; C6-O7-C8-C9 179°; C2 on C3 axial; O7 on C6 equatorial	0.000
2	C5-C6-O7-C8 82°; C6-O7-C8-C9 -179°; C2 on C3 equatorial; O7 on C6 axial	0.010
3	C5-C6-O7-C8 -64°; C6-O7-C8-C9 -180°; C2 on C3 axial; O7 on C6 equatorial	0.136
4	C5-C6-O7-C8 81°; C6-O7-C8-C9 180°	0.255
5	C5-C6-O7-C8 162°; C6-O7-C8-C9 179°	0.259